Calculated positions (Å), relaxed positions (Å), forces (kJ/mol/Å, ±0.9) and work on the way back, half of force times distance (kJ/mol), distorted molecules. Atoms in the order of the SMILES, hydrogens last

# C=C[C@@H](N/C=C\[S@@](C)=O)C(F)F

atom x y z x0 y0 z0 Fx Fy Fz work
C1 -2.249 1.310 -1.031 -2.249 1.308 -0.986 295.7 -159.1 291.1 6.7
C2 -1.424 2.024 -0.234 -1.403 2.079 -0.306 -179.2 341.3 -257.4 16.8
C3 -0.323 1.580 0.564 -0.308 1.546 0.584 18.4 -200.6 283.5 6.4
N4 0.061 0.152 0.426 0.028 0.148 0.407 159.3 243.6 -198.3 -1.2
C5 0.382 -0.379 -0.785 0.382 -0.345 -0.820 60.7 278.6 -161.3 7.6
C6 0.421 -1.631 -1.202 0.404 -1.651 -1.159 -78.6 21.2 282.1 6.5
S7 -0.215 -2.833 -0.184 -0.192 -2.922 -0.101 -149.0 -222.4 229.9 17.7
C8 1.305 -3.292 0.709 1.329 -3.234 0.807 49.0 200.5 248.7 18.6
O9 -1.157 -2.296 0.955 -1.126 -2.297 0.889 183.3 -15.9 -210.1 9.8
C10 0.908 2.429 0.451 0.945 2.401 0.500 118.7 22.1 414.3 12.0
F11 0.672 3.712 0.899 0.654 3.668 0.891 -47.0 -18.2 -0.9 0.8
F12 1.375 2.543 -0.725 1.408 2.480 -0.776 85.2 15.5 -381.8 10.7
H13 -2.191 0.215 -0.979 -2.187 0.229 -0.959 -3.0 43.7 -22.3 0.1
H14 -2.960 1.723 -1.608 -3.030 1.750 -1.586 -220.8 143.7 -169.7 7.8
H15 -1.461 3.220 -0.253 -1.494 3.157 -0.344 -23.9 -258.9 -3.8 8.7
H16 -0.684 1.685 1.658 -0.629 1.650 1.623 86.8 -15.3 -134.8 5.0
H17 -0.427 -0.484 0.928 -0.497 -0.518 0.967 -199.5 -216.0 245.8 15.4
H18 0.636 0.325 -1.596 0.683 0.389 -1.554 -3.3 7.7 74.7 1.7
H19 0.674 -1.890 -2.148 0.697 -1.960 -2.150 58.5 -69.8 -246.9 3.4
H20 2.142 -3.675 0.117 2.074 -3.619 0.114 -38.3 35.0 -21.1 2.3
H21 1.117 -3.993 1.556 1.101 -3.974 1.571 -36.5 26.3 -90.4 -0.1
H22 1.580 -2.278 1.290 1.663 -2.302 1.257 -21.5 -201.6 -143.3 3.9
H23 1.765 2.060 1.088 1.748 2.017 1.127 -114.9 -1.2 -27.8 0.5

Sum of the work: 161.0 kJ/mol. Energy above the relaxed shape: 160.3 kJ/mol

# C=CCCSCC#N

atom x y z x0 y0 z0 Fx Fy Fz work
C1 2.241 0.174 -0.532 2.241 0.174 -0.532 -108.8 -72.7 168.1 0.0
C2 1.289 -0.522 0.177 1.294 -0.526 0.091 106.0 28.7 -621.1 26.9
C3 0.293 -1.395 -0.605 0.293 -1.395 -0.605 21.3 27.8 103.0 0.0
C4 -1.156 -1.078 -0.245 -1.156 -1.078 -0.245 -3.4 -7.8 -5.3 0.0
S5 -1.821 0.472 -0.898 -1.821 0.472 -0.898 0.4 -0.6 0.9 0.0
C6 -1.068 1.715 0.191 -1.068 1.715 0.191 0.7 1.2 -1.4 0.0
C7 -1.190 1.362 1.600 -1.190 1.362 1.600 -0.5 -1.2 1.3 0.0
N8 -1.256 1.023 2.704 -1.256 1.023 2.704 -0.2 0.5 -1.8 0.0
H9 2.331 0.156 -1.611 2.331 0.156 -1.611 -18.4 -12.9 10.5 0.0
H10 2.953 0.771 0.018 2.953 0.771 0.018 12.4 9.1 -7.9 0.0
H11 1.231 -0.488 1.175 1.231 -0.488 1.175 -17.6 13.2 347.1 0.0
H12 0.472 -2.436 -0.316 0.472 -2.436 -0.316 -4.3 -2.0 -4.3 0.0
H13 0.429 -1.325 -1.684 0.429 -1.325 -1.684 17.9 16.3 11.8 0.0
H14 -1.818 -1.829 -0.675 -1.818 -1.829 -0.675 -4.2 -0.2 -0.6 0.0
H15 -1.311 -1.095 0.835 -1.311 -1.095 0.835 -0.6 0.1 -1.2 0.0
H16 -0.017 1.859 -0.047 -0.017 1.859 -0.047 -0.8 -0.2 0.5 0.0
H17 -1.608 2.639 -0.003 -1.608 2.639 -0.003 0.1 0.7 0.3 0.0

Sum of the work: 26.9 kJ/mol. Energy above the relaxed shape: 25.6 kJ/mol

# C=C[C@@H](N/C=C/[SiH3])c1cccs1

atom x y z x0 y0 z0 Fx Fy Fz work
C1 -0.513 2.990 1.683 -0.515 2.985 1.659 51.6 -369.3 -383.8 5.5
C2 0.437 1.994 1.580 0.430 2.050 1.688 -56.7 658.6 823.9 63.1
C3 0.568 0.953 0.769 0.541 0.891 0.728 25.9 -602.9 -495.3 28.5
N4 0.395 -0.373 1.363 0.435 -0.329 1.497 -282.6 324.1 606.3 42.1
C5 0.713 -1.571 0.961 0.774 -1.556 0.981 -65.1 -195.2 102.5 -2.4
C6 1.204 -1.833 -0.228 1.338 -1.803 -0.217 227.9 156.9 -314.1 15.9
Si7 1.705 -3.467 -0.690 1.808 -3.511 -0.701 103.0 -230.1 10.9 10.3
C8 -0.391 0.996 -0.330 -0.445 0.956 -0.412 -416.6 -108.5 -334.7 27.1
C9 -1.689 0.356 -0.404 -1.673 0.365 -0.505 289.7 189.6 -194.2 13.0
C10 -2.283 0.608 -1.742 -2.342 0.666 -1.725 -391.7 -529.0 804.7 3.1
C11 -1.700 1.343 -2.510 -1.603 1.478 -2.537 763.0 428.3 -89.0 67.1
S12 -0.109 1.782 -1.897 -0.099 1.877 -1.822 0.0 12.4 103.4 4.5
H13 -1.264 2.977 0.835 -1.284 2.989 0.898 66.4 57.2 134.3 3.9
H14 -0.485 3.674 2.447 -0.532 3.776 2.395 -6.8 146.1 141.7 3.9
H15 1.133 1.971 2.502 1.191 2.067 2.459 -72.0 8.3 -147.7 1.5
H16 1.550 0.913 0.349 1.551 0.908 0.305 100.3 14.8 -43.1 1.0
H17 -0.240 -0.340 2.257 -0.208 -0.312 2.268 182.4 0.8 -229.9 1.7
H18 0.442 -2.366 1.736 0.571 -2.369 1.669 45.7 91.4 -136.5 7.4
H19 1.592 -0.961 -0.963 1.495 -0.977 -0.903 -127.7 -176.8 176.0 12.9
H20 1.055 -3.979 -1.889 1.128 -3.942 -1.941 -45.6 -7.9 -30.2 -1.0
H21 1.431 -4.484 0.450 1.423 -4.427 0.396 11.7 76.5 -67.3 4.0
H22 3.156 -3.661 -1.107 3.261 -3.649 -0.941 -44.8 32.9 41.9 1.3
H23 -2.049 -0.338 0.315 -2.073 -0.279 0.262 -33.2 -20.7 41.2 -1.3
H24 -3.229 0.288 -1.987 -3.318 0.291 -1.989 -197.3 -108.0 -21.6 8.6
H25 -1.840 1.625 -3.423 -1.857 1.855 -3.513 -127.7 150.2 -499.5 40.8

Sum of the work: 362.4 kJ/mol. Energy above the relaxed shape: 340.9 kJ/mol

# CO[C@@H]1O[C@H]1C

atom x y z x0 y0 z0 Fx Fy Fz work
C1 1.215 -1.314 1.840 1.130 -1.302 1.828 -34.4 -74.6 -278.1 2.7
O2 -0.125 -0.733 1.241 -0.070 -0.726 1.332 44.4 -542.1 1561.4 70.4
C3 0.048 -0.387 0.173 0.080 -0.287 0.045 23.2 772.3 -1622.8 142.8
O4 0.819 0.939 -0.148 0.770 0.939 -0.140 -155.7 -84.4 58.9 4.1
C5 -0.634 0.915 -0.378 -0.654 0.886 -0.387 118.6 -109.9 -75.3 0.7
C6 -1.002 1.124 -2.019 -1.088 1.090 -1.804 -639.4 -1133.7 830.5 136.0
H7 1.070 -1.688 2.835 0.921 -1.653 2.834 -47.1 6.4 23.0 3.6
H8 1.515 -2.204 1.096 1.441 -2.145 1.207 -56.5 200.8 163.0 17.1
H9 1.934 -0.471 1.787 1.928 -0.559 1.856 -49.2 -62.7 -0.2 2.9
H10 0.200 -1.034 -0.679 0.365 -1.062 -0.664 72.5 -65.7 -4.7 6.9
H11 -1.261 1.428 0.404 -1.231 1.387 0.382 68.8 -16.7 -98.6 2.5
H12 -0.419 0.477 -2.446 -0.458 0.514 -2.480 291.4 -281.5 -303.4 -5.7
H13 -1.024 1.993 -2.038 -1.011 2.141 -2.077 61.2 1364.8 -166.5 104.6
H14 -2.212 0.831 -1.937 -2.124 0.777 -1.932 302.3 27.1 -87.0 12.4

Sum of the work: 500.9 kJ/mol. Energy above the relaxed shape: 474.5 kJ/mol

# O=CCOCc1ccc(F)cc1

atom x y z x0 y0 z0 Fx Fy Fz work
O1 0.894 -3.725 2.254 0.906 -3.700 2.214 -94.1 92.7 -90.9 2.4
C2 0.034 -3.162 1.590 0.036 -3.181 1.562 124.2 -25.8 -30.0 0.8
C3 0.318 -2.146 0.438 0.315 -2.172 0.477 -143.6 142.1 409.9 6.4
O4 -0.930 -1.838 -0.167 -0.911 -1.848 -0.131 142.0 33.2 -14.5 0.9
C5 -0.716 -0.829 -1.223 -0.771 -0.909 -1.184 -140.9 -370.2 -42.2 17.9
C6 -0.352 0.442 -0.669 -0.333 0.449 -0.703 551.4 68.5 -428.3 12.8
C7 0.865 1.129 -1.228 0.821 1.049 -1.195 -303.6 -346.2 64.0 21.6
C8 1.246 2.342 -0.805 1.222 2.306 -0.750 -5.1 -74.4 -18.2 0.9
C9 0.472 2.902 0.156 0.448 2.939 0.202 -211.0 117.3 205.3 9.4
F10 0.855 4.115 0.610 0.823 4.150 0.643 -13.9 -5.4 3.4 0.2
C11 -0.715 2.335 0.691 -0.704 2.370 0.722 207.9 99.7 -60.0 2.0
C12 -1.035 1.052 0.232 -1.089 1.120 0.259 -401.0 286.9 400.7 26.0
H13 -1.021 -3.381 1.719 -1.032 -3.410 1.719 -52.1 -4.4 21.9 0.4
H14 1.013 -2.604 -0.174 1.017 -2.608 -0.242 143.7 -54.3 -159.7 5.8
H15 0.770 -1.222 1.028 0.794 -1.296 0.926 -60.2 -149.5 -143.5 12.1
H16 -1.752 -0.870 -1.638 -1.756 -0.854 -1.646 96.2 47.4 -30.2 0.3
H17 0.034 -1.310 -1.928 -0.062 -1.285 -1.930 -83.5 99.5 49.3 5.2
H18 1.366 0.499 -1.933 1.421 0.533 -1.934 58.9 25.1 -42.8 2.1
H19 2.120 2.759 -1.178 2.115 2.785 -1.122 121.5 100.1 -37.0 0.0
H20 -1.290 2.913 1.421 -1.277 2.905 1.464 22.3 -43.2 -32.2 -0.4
H21 -1.981 0.681 0.639 -1.982 0.654 0.651 40.9 -39.5 -24.7 0.4

Sum of the work: 127.0 kJ/mol. Energy above the relaxed shape: 125.9 kJ/mol